Geometry (calculated, isolated molecules, Å, at the energy minimum)

Nc1nc2c(s1)OCN2/C=N\O, C5H6N4O2S

18
C5H6N4O2S
C -0.1258 -1.4254 0.6496
H -1.2124 3.9278 1.8519
C 0.7111 -1.9913 -1.5229
H 1.6086 -1.9992 -3.2969
N 0.5068 -0.7054 -1.4687
N -0.3455 3.1281 0.4065
N -0.5543 0.7411 0.3204
C -0.7341 0.3780 1.7509
O -1.1275 3.0119 1.5821
S 0.2950 -2.9245 -0.0850
H 0.1367 0.7041 2.3269
O -0.7986 -1.0643 1.7856
N 1.1956 -2.6402 -2.6382
H 0.4300 1.9740 -1.0342
H 1.7769 -3.4403 -2.4557
C -0.1272 1.9775 -0.1082
H -1.6517 0.7714 2.1621
C 0.0162 -0.4233 -0.2263

Rotational constants (GHz): 2.016, 0.515, 0.413

CO[C@@H](O)/C=C/c1cccs1, C8H10O2S

21
C8H10O2S
H -2.5908 -0.6380 1.7204
C -0.2578 -1.2685 4.0184
H -1.0088 1.0210 -4.0660
S 0.8406 -0.8829 2.7617
C -0.2171 -0.1718 0.2706
H -2.4001 -1.3712 4.2462
C -1.6579 -0.7750 2.2468
H 0.5979 1.7715 -3.9299
H 0.1126 -1.5474 4.9900
C 1.1638 0.4785 -1.7149
O -0.0845 0.6751 -2.3049
C -1.5555 -1.1699 3.6064
H 1.5789 2.2783 -1.1676
H 1.7312 -0.2635 -2.2871
H -1.1090 -0.0281 -0.3256
C 0.0051 0.8863 -3.7030
O 1.9661 1.6381 -1.7719
C -0.4394 -0.5782 1.6460
H 1.8959 -0.1039 0.2575
C 0.9754 0.0308 -0.2992
H 0.4534 0.0188 -4.1942

Rotational constants (GHz): 2.769, 0.402, 0.360

CO[C@@H](O)/C=C\c1cccs1, C8H10O2S

21
C8H10O2S
H 0.9146 -0.5955 -0.1584
S -2.7149 -0.0703 2.1512
H 3.1157 -0.4261 -1.9884
C -1.5611 0.2793 0.9153
C -1.7933 -0.2339 -0.4280
C -0.5389 1.0518 1.4170
C -0.8665 -0.5003 -1.3593
H 0.2631 1.4294 0.8024
H 0.0012 1.9367 3.3688
H 2.7935 -1.7719 -0.8707
C -0.6932 1.3413 2.7969
C 2.5988 -1.3779 -1.8717
O 1.0613 0.9754 -1.3727
H 2.9594 -2.0842 -2.6125
C 0.6104 -0.3519 -1.1810
H -2.8278 -0.4338 -0.6811
H 0.6642 1.2998 -2.1856
H -1.1775 -0.8843 -2.3223
O 1.2056 -1.2341 -2.0867
H -2.1864 0.8561 4.3401
C -1.8282 0.7943 3.3268

Rotational constants (GHz): 2.252, 0.472, 0.431

O=[N+]([O-])c1ccc(CC=C=CBr)cc1, C10H8BrNO2

22
C10H8BrNO2
N 0.3693 1.7981 -3.0961
C 0.7967 -1.1162 -0.8189
C 1.0308 -0.2062 -1.8417
H -1.6556 1.8174 -1.3821
C 0.2736 -0.1366 2.6504
H -0.3370 -1.9784 3.3635
C -0.5381 -1.9454 1.1470
H 1.4893 -1.9324 -0.6640
O 1.3629 1.6387 -3.7902
C 0.6947 1.0886 2.7584
C -0.1853 -1.3519 2.4914
Br -0.5169 2.5351 2.9428
C -1.1990 0.0721 -0.1936
H 0.0480 -2.8535 0.9951
H -2.0552 0.1865 0.4577
C 0.1312 0.8317 -2.0172
H 1.7300 1.3880 2.7457
C -0.3153 -0.9895 0.0105
O -0.4394 2.7036 -3.2350
C -0.9852 0.9906 -1.2098
H 1.8869 -0.2872 -2.4922
H -1.5862 -2.2531 1.1783

Rotational constants (GHz): 0.712, 0.295, 0.229

CC(=O)NCN(C)[C@@H](C)c1noc(C#N)n1, C9H13N5O2

29
C9H13N5O2
O 2.9378 -1.5710 0.4819
C 1.9725 -1.3159 1.1810
C -0.8629 2.2590 -2.2058
N -3.6137 -1.7848 2.9227
C -1.4986 0.6889 -0.3743
H -0.0828 2.9400 -2.5358
H 1.9286 -0.5553 -1.9374
C -3.1708 -1.2047 2.0259
H 2.7062 0.7122 -0.1068
H 0.4774 -0.0083 1.6695
N 1.3218 -0.1196 1.1356
N 0.8806 0.9864 -1.0253
C -2.6064 -0.4925 0.9249
H 2.2060 -2.5807 2.8697
H -1.7917 2.8107 -2.0716
C 0.8956 -0.2490 -1.7927
N -1.6008 0.3185 0.9556
H -1.0310 1.5137 -2.9792
H 0.3709 -1.0742 -1.2946
C -0.4272 1.6184 -0.8949
H 0.5594 -1.9374 2.7215
H 0.4353 -0.0889 -2.7644
H -0.3188 2.4011 -0.1415
H 1.6251 1.8815 0.6776
C 1.4184 -2.3132 2.1693
H 1.1366 -3.2145 1.6293
C 1.6773 0.9137 0.1811
N -2.3964 0.1342 -1.1431
O -3.1484 -0.6683 -0.2783

Rotational constants (GHz): 0.612, 0.468, 0.298

O=[N+]([O-])COC[C@@H]1CO1, C4H7NO4

16
C4H7NO4
H 1.2215 2.3949 -0.6181
H -1.4795 -0.4501 -0.2989
O -2.9163 -0.6073 1.8094
C 1.1181 1.6867 -1.4304
O -0.9230 -0.3671 2.6387
H -1.6462 -2.1400 0.2783
O -0.1582 1.0503 -1.5116
H 0.6384 0.5874 0.9601
H 1.5402 1.9832 -2.3805
H 1.9967 -0.4878 0.5910
C 0.9884 -0.2046 0.2967
O 0.2053 -1.3857 0.4703
N -1.7003 -0.6762 1.7569
C -1.1479 -1.1886 0.4288
H 1.2839 -0.4603 -1.8680
C 0.9788 0.2652 -1.1227

Rotational constants (GHz): 3.399, 0.921, 0.863